**Computed isomers of C10H10BNO (gas phase, 298.15 K, from a machine-learned potential, ±0.6 kcal/mol)**

isomer	relative enthalpy (kcal/mol)
CC(=O)BCc1ccc(C#N)cc1	0.0
N#Cc1ccc(BC[C@@H]2CO2)cc1	21.5